Calculated tautomeric equilibria (gas phase, 298.15 K, from a machine-learned potential, ±0.4 kcal/mol):

| tautomer A | tautomer B | ΔH (A to B) (kcal/mol) | ΔG (A to B) (kcal/mol) | B at equilibrium (%) |
| --- | --- | --- | --- | --- |
| O=C(C1CC1)[N+](=O)[O-] | O=[N+]([O-])C(O)=C1CC1 | 20.1 | 20.3 | <1 |